# Conformers, calculated (isolated molecules, atoms numbered as in the SMILES, hydrogens last, from a machine-learned potential, ±0.004 eV)

## N#C[C@@]1(CC(=O)[C@H]2CCC[C@@H](NO)[C@@H](Cl)C2)CN[C@H](CO)C[C@@H]1Cl

conformer: shape | energy above the lowest (eV)
1: C2-C3-C4-C5 116°; C3-C4-C5-O6 -65°; C4-C5-C7-C8 74°; C10-C11-N12-O13 -170°; C11-N12-O13-H36 134°; C2 on C3 equatorial; C4 on C3 axial; C20 on C19 equatorial; Cl24 on C23 equatorial; hydrogen bond O21-H···O13 2.09 Å | 0.000
2: C2-C3-C4-C5 -175°; C3-C4-C5-O6 -67°; C4-C5-C7-C8 38°; C10-C11-N12-O13 -176°; C11-N12-O13-H36 127°; C2 on C3 equatorial; C4 on C3 axial; C20 on C19 equatorial; Cl24 on C23 equatorial; hydrogen bond N18-H···O6 1.97 Å | 0.122
3: C2-C3-C4-C5 176°; C3-C4-C5-O6 -24°; C4-C5-C7-C8 -81°; C10-C11-N12-O13 -178°; C11-N12-O13-H36 127°; C2 on C3 equatorial; C4 on C3 axial; C20 on C19 equatorial; Cl24 on C23 equatorial; hydrogen bond N18-H···O6 1.98 Å; hydrogen bond O21-H···N18 2.28 Å | 0.123
4: C2-C3-C4-C5 48°; C3-C4-C5-O6 74°; C4-C5-C7-C8 155°; C10-C11-N12-O13 -157°; C11-N12-O13-H36 -119°; C2 on C3 axial; C4 on C3 equatorial; C20 on C19 axial; Cl24 on C23 axial; hydrogen bond O21-H···N18 2.25 Å | 0.147
5: C2-C3-C4-C5 -66°; C3-C4-C5-O6 16°; C4-C5-C7-C8 4°; C10-C11-N12-O13 -173°; C11-N12-O13-H36 -116° | 0.362

## N#CC1(CC(F)F)NCCN1

1: C2-C3-C4-C5 171°; C3-C4-C5-F6 68° | 0.000
2: C2-C3-C4-C5 50°; C3-C4-C5-F6 177° | 0.002
3: C2-C3-C4-C5 67°; C3-C4-C5-F6 80° | 0.034
4: C2-C3-C4-C5 -63°; C3-C4-C5-F6 74° | 0.070
5: C2-C3-C4-C5 79°; C3-C4-C5-F6 -173° | 0.080

## N#C[C@@]1(CC[C@@H]2CCCC[C@@H]3CNCS[C@@H]23)C[C@@H](NN)CCS1

1: C2-C3-C4-C5 175°; C3-C4-C5-C6 167°; C4-C5-C6-C7 -74°; C17-C18-N19-N20 -60°; C18-N19-N20-H48 142°; C2 on C3 axial; C4 on C3 equatorial; N19 on C18 axial; C10 on C11 equatorial; C6 on C16 equatorial | 0.000
2: C2-C3-C4-C5 178°; C3-C4-C5-C6 -101°; C4-C5-C6-C7 -71°; C17-C18-N19-N20 -173°; C18-N19-N20-H48 148°; C2 on C3 axial; C4 on C3 equatorial; N19 on C18 axial; C10 on C11 equatorial; C6 on C16 equatorial | 0.070
3: C2-C3-C4-C5 57°; C3-C4-C5-C6 173°; C4-C5-C6-C7 -73°; C17-C18-N19-N20 -169°; C18-N19-N20-H48 -36°; C2 on C3 axial; C4 on C3 equatorial; N19 on C18 axial; C10 on C11 equatorial; C6 on C16 equatorial | 0.084
4: C2-C3-C4-C5 -154°; C3-C4-C5-C6 -63°; C4-C5-C6-C7 -62°; C17-C18-N19-N20 -169°; C18-N19-N20-H48 -36°; C2 on C3 axial; C4 on C3 equatorial; N19 on C18 axial; C10 on C11 equatorial; C6 on C16 equatorial | 0.197
5: C2-C3-C4-C5 180°; C3-C4-C5-C6 174°; C4-C5-C6-C7 64°; C17-C18-N19-N20 79°; C18-N19-N20-H48 81°; hydrogen bond N20-H···N1 2.26 Å | 0.277

## N#C[C@@]1(CCC[C@@H]2C[C@@H]3CC[C@H]3[C@H](C(N)=O)S2)CCCS1

1: C2-C3-C4-C5 -59°; C3-C4-C5-C6 175°; C4-C5-C6-C7 56°; C5-C6-C7-C8 -179°; C12-C13-C14-N15 -173°; C6 on C7 equatorial; C10 on C9 equatorial; C11 on C12 equatorial; C14 on C13 equatorial | 0.000
2: C2-C3-C4-C5 60°; C3-C4-C5-C6 -179°; C4-C5-C6-C7 -174°; C5-C6-C7-C8 -65°; C12-C13-C14-N15 -174°; C6 on C7 equatorial; C10 on C9 equatorial; C11 on C12 equatorial; C14 on C13 equatorial | 0.035
3: C2-C3-C4-C5 61°; C3-C4-C5-C6 -175°; C4-C5-C6-C7 -58°; C5-C6-C7-C8 -57°; C12-C13-C14-N15 -174°; C6 on C7 equatorial; C10 on C9 equatorial; C11 on C12 equatorial; C14 on C13 equatorial | 0.041
4: C2-C3-C4-C5 -43°; C3-C4-C5-C6 -60°; C4-C5-C6-C7 -180°; C5-C6-C7-C8 -171°; C12-C13-C14-N15 -175°; C6 on C7 equatorial; C10 on C9 equatorial; C11 on C12 equatorial; C14 on C13 equatorial | 0.041
5: C2-C3-C4-C5 59°; C3-C4-C5-C6 -177°; C4-C5-C6-C7 175°; C5-C6-C7-C8 59°; C12-C13-C14-N15 -81°; C6 on C7 equatorial; C10 on C9 equatorial; C11 on C12 equatorial; C14 on C13 equatorial | 0.043

## N#C[C@@]1(CCC[C@@H]2C[C@H]3CC[C@@H]3[C@@H](C(N)=O)S2)CCCS1

1: C2-C3-C4-C5 -71°; C3-C4-C5-C6 63°; C4-C5-C6-C7 54°; C5-C6-C7-C8 -173°; C12-C13-C14-N15 115° | 0.000
2: C2-C3-C4-C5 -59°; C3-C4-C5-C6 -177°; C4-C5-C6-C7 177°; C5-C6-C7-C8 -167°; C12-C13-C14-N15 118° | 0.006
3: C2-C3-C4-C5 -59°; C3-C4-C5-C6 -179°; C4-C5-C6-C7 -176°; C5-C6-C7-C8 -59°; C12-C13-C14-N15 113° | 0.014
4: C2-C3-C4-C5 -78°; C3-C4-C5-C6 56°; C4-C5-C6-C7 -177°; C5-C6-C7-C8 -169°; C12-C13-C14-N15 77°; C6 on C7 axial; C10 on C9 equatorial; C11 on C12 equatorial; C14 on C13 equatorial | 0.017
5: C2-C3-C4-C5 -60°; C3-C4-C5-C6 172°; C4-C5-C6-C7 56°; C5-C6-C7-C8 -177°; C12-C13-C14-N15 172°; C6 on C7 axial; C10 on C9 equatorial; C11 on C12 equatorial; C14 on C13 equatorial | 0.023

## N#C[C@@]1(CCC[C@@H]2C[C@H]3CC[C@@H]3[C@H](C(N)=O)S2)CCCS1

1: C2-C3-C4-C5 -61°; C3-C4-C5-C6 166°; C4-C5-C6-C7 -178°; C5-C6-C7-C8 -176°; C12-C13-C14-N15 -178°; C6 on C7 axial; C10 on C9 equatorial; C11 on C12 equatorial; C14 on C13 axial | 0.000
2: C2-C3-C4-C5 59°; C3-C4-C5-C6 -171°; C4-C5-C6-C7 55°; C5-C6-C7-C8 167°; C12-C13-C14-N15 173°; C6 on C7 axial; C10 on C9 equatorial; C11 on C12 equatorial; C14 on C13 axial | 0.044
3: C2-C3-C4-C5 177°; C3-C4-C5-C6 174°; C4-C5-C6-C7 -173°; C5-C6-C7-C8 -57°; C12-C13-C14-N15 -169°; C6 on C7 axial; C10 on C9 equatorial; C11 on C12 equatorial; C14 on C13 axial | 0.196
4: C2-C3-C4-C5 -73°; C3-C4-C5-C6 62°; C4-C5-C6-C7 55°; C5-C6-C7-C8 -173°; C12-C13-C14-N15 -92° | 0.197
5: C2-C3-C4-C5 61°; C3-C4-C5-C6 -171°; C4-C5-C6-C7 98°; C5-C6-C7-C8 -57°; C12-C13-C14-N15 -173°; C6 on C7 axial; C10 on C9 equatorial; C11 on C12 equatorial; C14 on C13 axial | 0.198